Calculated positions (Å), relaxed molecules. Atoms in the order of the SMILES, hydrogens last

C=C[C@H](OC(=O)CN)[C@H]1CO1

atom	x (Å)	y (Å)	z (Å)
C1	2.981	-1.380	-0.722
C2	2.004	-0.563	-1.104
C3	0.995	-0.011	-0.154
O4	-0.308	-0.285	-0.720
C5	-1.319	-0.450	0.152
O6	-1.206	-0.387	1.349
C7	-2.613	-0.739	-0.585
N8	-3.773	-0.919	0.257
C9	1.127	1.480	0.013
C10	0.837	2.115	1.295
O11	2.187	1.891	0.866
H12	3.719	-1.740	-1.424
H13	3.068	-1.704	0.306
H14	1.922	-0.236	-2.134
H15	1.074	-0.487	0.822
H16	-2.450	-1.629	-1.193
H17	-2.784	0.078	-1.286
H18	-3.931	-0.085	0.805
H19	-3.596	-1.656	0.927
H20	1.026	2.059	-0.900
H21	0.507	1.493	2.116
H22	0.537	3.155	1.317

Angles: C1–C2–C3 123°, C2–C3–O4 107°, C2–C3–C9 112°, O4–C3–C9 108°, C3–O4–C5 117°, O4–C5–O6 125°, O4–C5–C7 110°, O6–C5–C7 125°, C5–C7–N8 115°, C3–C9–C10 121°, C3–C9–O11 115°, C10–C9–O11 60°, C9–C10–O11 59°, C9–O11–C10 61°

CC[C@H]1CC[C@@H](c2ccc(C(F)(F)F)cc2)C1

atom	x (Å)	y (Å)	z (Å)
C1	0.753	-2.637	4.164
C2	1.276	-1.950	2.910
C3	0.190	-1.689	1.878
C4	-0.916	-0.727	2.356
C5	-1.372	0.062	1.107
C6	-0.583	-0.534	-0.077
C7	-0.378	0.414	-1.225
C8	0.340	1.603	-1.055
C9	0.529	2.480	-2.111
C10	-0.004	2.181	-3.362
C11	0.161	3.157	-4.485
F12	1.357	3.759	-4.453
F13	-0.759	4.134	-4.434
F14	0.041	2.576	-5.683
C15	-0.723	1.010	-3.550
C16	-0.903	0.135	-2.484
C17	0.696	-1.045	0.590
H18	0.017	-2.017	4.674
H19	1.558	-2.845	4.868
H20	0.273	-3.585	3.915
H21	2.062	-2.560	2.458
H22	1.737	-0.995	3.177
H23	-0.273	-2.647	1.615
H24	-0.508	-0.046	3.106
H25	-1.739	-1.260	2.828
H26	-1.123	1.118	1.211
H27	-2.446	0.006	0.937
H28	-1.129	-1.404	-0.454
H29	0.758	1.845	-0.087
H30	1.092	3.392	-1.968
H31	-1.135	0.778	-4.522
H32	-1.460	-0.780	-2.635
H33	1.349	-0.201	0.834
H34	1.259	-1.730	-0.043

Angles: C1–C2–C3 113°, C2–C3–C4 114°, C2–C3–C17 114°, C4–C3–C17 104°, C3–C4–C5 106°, C4–C5–C6 106°, C5–C6–C7 114°, C5–C6–C17 103°, C7–C6–C17 115°, C6–C7–C8 121°, C6–C7–C16 121°, C8–C7–C16 118°, C7–C8–C9 121°, C8–C9–C10 120°, C9–C10–C11 119°, C9–C10–C15 120°, C11–C10–C15 120°, C10–C11–F12 112°, C10–C11–F13 112°, C10–C11–F14 112°, F12–C11–F13 106°, F12–C11–F14 107°, F13–C11–F14 107°, C10–C15–C16 120°, C7–C16–C15 121°, C3–C17–C6 103°

[SiH3]BCOc1ccccc1

atom	x (Å)	y (Å)	z (Å)
Si1	0.419	-0.952	2.403
B2	0.895	0.971	2.055
C3	0.058	1.974	1.203
O4	-1.007	1.420	0.433
C5	-0.637	0.551	-0.543
C6	-1.680	-0.113	-1.195
C7	-1.398	-1.035	-2.187
C8	-0.078	-1.313	-2.546
C9	0.951	-0.646	-1.903
C10	0.683	0.291	-0.903
H11	0.202	-1.116	3.861
H12	1.568	-1.805	2.026
H13	-0.786	-1.423	1.694
H14	1.853	1.436	2.599
H15	-0.431	2.633	1.933
H16	0.673	2.637	0.583
H17	-2.695	0.104	-0.897
H18	-2.212	-1.549	-2.681
H19	0.138	-2.036	-3.318
H20	1.979	-0.843	-2.175
H21	1.507	0.816	-0.440

Angles: Si1–B2–C3 126°, B2–C3–O4 116°, C3–O4–C5 116°, O4–C5–C6 116°, O4–C5–C10 124°, C6–C5–C10 120°, C5–C6–C7 120°, C6–C7–C8 121°, C7–C8–C9 119°, C8–C9–C10 121°, C5–C10–C9 119°

O=C(O)C=C=CCC(F)(F)F

atom	x (Å)	y (Å)	z (Å)
O1	-1.554	3.786	-0.829
C2	-1.062	2.691	-0.928
O3	-0.237	2.344	-1.935
C4	-1.300	1.596	0.035
C5	-0.793	0.396	-0.109
C6	-0.279	-0.792	-0.265
C7	1.067	-1.176	0.279
C8	0.976	-2.328	1.246
F9	0.247	-2.023	2.323
F10	2.190	-2.688	1.673
F11	0.416	-3.405	0.678
H12	-0.162	3.126	-2.495
H13	-1.935	1.846	0.873
H14	-0.836	-1.538	-0.819
H15	1.530	-0.341	0.800
H16	1.728	-1.492	-0.528

Angles: O1–C2–O3 123°, O1–C2–C4 124°, O3–C2–C4 113°, C2–C4–C5 123°, C4–C5–C6 179°, C5–C6–C7 123°, C6–C7–C8 112°, C7–C8–F9 112°, C7–C8–F10 111°, C7–C8–F11 112°, F9–C8–F10 107°, F9–C8–F11 107°, F10–C8–F11 107°

CC#C/C=C/OCc1ccc(C#N)cc1

atom	x (Å)	y (Å)	z (Å)
C1	-6.253	-1.047	1.722
C2	-4.877	-0.863	1.271
C3	-3.737	-0.706	0.902
C4	-2.404	-0.533	0.430
C5	-1.462	0.020	1.209
O6	-0.168	0.245	0.890
C7	0.228	-0.141	-0.410
C8	1.677	0.197	-0.615
C9	2.376	1.008	0.274
C10	3.708	1.322	0.034
C11	4.347	0.825	-1.101
C12	5.720	1.152	-1.352
N13	6.829	1.418	-1.558
C14	3.651	0.009	-1.995
C15	2.324	-0.301	-1.746
H16	-6.474	-2.101	1.876
H17	-6.420	-0.524	2.662
H18	-6.955	-0.656	0.987
H19	-2.184	-0.864	-0.574
H20	-1.677	0.349	2.215
H21	-0.386	0.384	-1.149
H22	0.070	-1.215	-0.543
H23	1.878	1.389	1.152
H24	4.254	1.949	0.722
H25	4.152	-0.378	-2.869
H26	1.787	-0.939	-2.436

Angles: C1–C2–C3 180°, C2–C3–C4 178°, C3–C4–C5 121°, C4–C5–O6 127°, C5–O6–C7 116°, O6–C7–C8 110°, C7–C8–C9 122°, C7–C8–C15 119°, C9–C8–C15 120°, C8–C9–C10 120°, C9–C10–C11 120°, C10–C11–C12 120°, C10–C11–C14 120°, C12–C11–C14 120°, C11–C12–N13 180°, C11–C14–C15 120°, C8–C15–C14 121°

Fc1ccc(-c2cc(CCl)no2)cc1

atom	x (Å)	y (Å)	z (Å)
F1	2.174	-4.433	-0.638
C2	1.576	-3.239	-0.535
C3	1.622	-2.573	0.677
C4	0.998	-1.338	0.778
C5	0.340	-0.782	-0.322
C6	-0.314	0.517	-0.201
C7	-0.422	1.421	0.809
C8	-1.208	2.458	0.247
C9	-1.656	3.732	0.865
Cl10	-2.586	3.421	2.358
N11	-1.544	2.203	-0.992
O12	-0.974	0.970	-1.285
C13	0.313	-1.480	-1.532
C14	0.932	-2.717	-1.643
H15	2.133	-3.020	1.515
H16	1.022	-0.806	1.718
H17	-0.026	1.363	1.806
H18	-0.813	4.353	1.151
H19	-2.298	4.272	0.177
H20	-0.195	-1.053	-2.383
H21	0.922	-3.273	-2.568

Angles: F1–C2–C3 119°, F1–C2–C14 119°, C3–C2–C14 122°, C2–C3–C4 119°, C3–C4–C5 121°, C4–C5–C6 120°, C4–C5–C13 119°, C6–C5–C13 121°, C5–C6–C7 134°, C5–C6–O12 117°, C7–C6–O12 110°, C6–C7–C8 104°, C7–C8–C9 129°, C7–C8–N11 112°, C9–C8–N11 119°, C8–C9–Cl10 111°, C8–N11–O12 105°, C6–O12–N11 109°, C5–C13–C14 120°, C2–C14–C13 119°

OB(O)C/C(O)=C/c1ccc(C(F)(F)F)cc1

atom	x (Å)	y (Å)	z (Å)
O1	4.035	3.001	2.212
B2	3.149	2.087	1.740
O3	3.624	0.983	1.095
C4	1.603	2.317	2.009
C5	0.742	1.606	1.024
O6	0.664	2.295	-0.146
C7	0.197	0.392	1.226
C8	-0.587	-0.368	0.244
C9	-1.547	0.236	-0.577
C10	-2.254	-0.504	-1.519
C11	-2.023	-1.866	-1.640
C12	-2.801	-2.686	-2.623
F13	-3.317	-1.940	-3.604
F14	-3.826	-3.323	-2.038
F15	-2.040	-3.627	-3.194
C16	-1.099	-2.494	-0.808
C17	-0.391	-1.751	0.121
H18	4.942	2.748	2.030
H19	2.915	0.404	0.804
H20	1.382	1.956	3.015
H21	1.382	3.384	1.992
H22	0.212	1.757	-0.805
H23	0.388	-0.077	2.182
H24	-1.775	1.287	-0.454
H25	-2.988	-0.021	-2.148
H26	-0.926	-3.556	-0.900
H27	0.334	-2.239	0.757

Angles: O1–B2–O3 119°, O1–B2–C4 119°, O3–B2–C4 122°, B2–C4–C5 112°, C4–C5–O6 111°, C4–C5–C7 124°, O6–C5–C7 124°, C5–C7–C8 126°, C7–C8–C9 122°, C7–C8–C17 120°, C9–C8–C17 118°, C8–C9–C10 121°, C9–C10–C11 120°, C10–C11–C12 121°, C10–C11–C16 120°, C12–C11–C16 119°, C11–C12–F13 112°, C11–C12–F14 112°, C11–C12–F15 112°, F13–C12–F14 107°, F13–C12–F15 107°, F14–C12–F15 107°, C11–C16–C17 120°, C8–C17–C16 121°

N#Cc1ccc(-c2nccc(C(F)F)n2)cc1

atom	x (Å)	y (Å)	z (Å)
N1	-1.549	-5.427	2.574
C2	-1.251	-4.390	2.156
C3	-0.881	-3.104	1.640
C4	-0.882	-2.880	0.261
C5	-0.522	-1.637	-0.233
C6	-0.159	-0.609	0.640
C7	0.226	0.718	0.111
N8	0.557	1.662	0.996
C9	0.901	2.853	0.508
C10	0.923	3.123	-0.850
C11	0.561	2.072	-1.680
C12	0.544	2.236	-3.176
F13	-0.283	3.255	-3.516
F14	1.784	2.573	-3.612
N15	0.212	0.876	-1.221
C16	-0.162	-0.839	2.017
C17	-0.522	-2.080	2.518
H18	-1.163	-3.679	-0.409
H19	-0.519	-1.452	-1.296
H20	1.167	3.610	1.233
H21	1.204	4.087	-1.245
H22	0.223	1.328	-3.680
H23	0.118	-0.038	2.683
H24	-0.525	-2.262	3.583

Angles: N1–C2–C3 180°, C2–C3–C4 120°, C2–C3–C17 120°, C4–C3–C17 120°, C3–C4–C5 120°, C4–C5–C6 120°, C5–C6–C7 120°, C5–C6–C16 120°, C7–C6–C16 120°, C6–C7–N8 117°, C6–C7–N15 117°, N8–C7–N15 125°, C7–N8–C9 117°, N8–C9–C10 123°, C9–C10–C11 116°, C10–C11–C12 121°, C10–C11–N15 123°, C12–C11–N15 116°, C11–C12–F13 110°, C11–C12–F14 110°, F13–C12–F14 107°, C7–N15–C11 117°, C6–C16–C17 120°, C3–C17–C16 120°